## Calculated bond lengths and angles (gas phase, atoms numbered as in the SMILES, hydrogens last)

### C/N=C(\CCC#N)[N+](=O)[O-]

bond	length (Å)
C1-N2	1.447
N2=C3	1.250
C3-C4	1.501
C4-C5	1.536
C5-C6	1.463
C6#N7	1.156
C3-N8	1.515
N8=O9	1.209
N8-O10	1.229
C1-H11	1.088
C1-H12	1.087
C1-H13	1.090
C4-H14	1.088
C4-H15	1.087
C5-H16	1.089
C5-H17	1.088

angle	value (degrees)
C1-N2-C3	122.0
N2-C3-C4	132.5
N2-C3-N8	114.1
C4-C3-N8	113.3
C3-C4-C5	112.9
C4-C5-C6	111.5
C5-C6-N7	177.6
C3-N8-O9	118.9
C3-N8-O10	115.3
O9-N8-O10	125.8

### CC(=O)O[C@H]1C=CC1

bond	length (Å)
C1-C2	1.499
C2=O3	1.204
C2-O4	1.347
O4-C5	1.431
C5-C6	1.504
C6=C7	1.340
C7-C8	1.516
C8-C5	1.555
C1-H9	1.088
C1-H10	1.088
C1-H11	1.084
C5-H12	1.088
C6-H13	1.079
C7-H14	1.080
C8-H15	1.088
C8-H16	1.088

angle	value (degrees)
C1-C2-O3	125.6
C1-C2-O4	111.1
O3-C2-O4	123.3
C2-O4-C5	114.5
O4-C5-C6	113.0
O4-C5-C8	116.1
C6-C5-C8	86.9
C5-C6-C7	93.4
C6-C7-C8	94.7
C7-C8-C5	84.9

### C[Si](C)(C)CC(=O)O/N=C/CF

bond	length (Å)
C1-Si2	1.864
Si2-C3	1.861
Si2-C4	1.865
Si2-C5	1.900
C5-C6	1.487
C6=O7	1.195
C6-O8	1.384
O8-N9	1.406
N9=C10	1.272
C10-C11	1.490
C11-F12	1.386
C1-H13	1.091
C1-H14	1.091
C1-H15	1.091
C3-H16	1.091
C3-H17	1.090
C3-H18	1.091
C4-H19	1.091
C4-H20	1.091
C4-H21	1.091
C5-H22	1.089
C5-H23	1.089
C10-H24	1.086
C11-H25	1.087
C11-H26	1.090

angle	value (degrees)
C1-Si2-C3	110.7
C1-Si2-C4	110.8
C1-Si2-C5	108.5
C3-Si2-C4	111.0
C3-Si2-C5	108.4
C4-Si2-C5	107.2
Si2-C5-C6	110.4
C5-C6-O7	127.1
C5-C6-O8	109.0
O7-C6-O8	123.9
C6-O8-N9	112.4
O8-N9-C10	109.2
N9-C10-C11	117.5
C10-C11-F12	109.0

### C[Si](C)(C)CC(=O)O/N=C\CF

bond	length (Å)
C1-Si2	1.864
Si2-C3	1.864
Si2-C4	1.861
Si2-C5	1.901
C5-C6	1.484
C6=O7	1.198
C6-O8	1.386
O8-N9	1.411
N9=C10	1.274
C10-C11	1.494
C11-F12	1.381
C1-H13	1.090
C1-H14	1.091
C1-H15	1.092
C3-H16	1.091
C3-H17	1.091
C3-H18	1.091
C4-H19	1.091
C4-H20	1.091
C4-H21	1.091
C5-H22	1.090
C5-H23	1.085
C10-H24	1.082
C11-H25	1.089
C11-H26	1.089

angle	value (degrees)
C1-Si2-C3	110.8
C1-Si2-C4	110.2
C1-Si2-C5	109.9
C3-Si2-C4	111.1
C3-Si2-C5	106.9
C4-Si2-C5	107.8
Si2-C5-C6	111.0
C5-C6-O7	125.8
C5-C6-O8	118.7
O7-C6-O8	115.5
C6-O8-N9	115.1
O8-N9-C10	108.4
N9-C10-C11	125.5
C10-C11-F12	108.6

### N#C[C@H]1CCC(=O)[C@@H](C2CC2)C1

bond	length (Å)
N1#C2	1.156
C2-C3	1.465
C3-C4	1.532
C4-C5	1.530
C5-C6	1.513
C6=O7	1.210
C6-C8	1.521
C8-C9	1.500
C9-C10	1.502
C10-C11	1.505
C8-C12	1.535
C12-C3	1.532
C11-C9	1.497
C3-H13	1.094
C4-H14	1.092
C4-H15	1.089
C5-H16	1.094
C5-H17	1.087
C8-H18	1.098
C9-H19	1.081
C10-H20	1.081
C10-H21	1.079
C11-H22	1.078
C11-H23	1.080
C12-H24	1.093
C12-H25	1.090

angle	value (degrees)
N1-C2-C3	178.9
C2-C3-C4	110.5
C2-C3-C12	110.5
C4-C3-C12	111.0
C3-C4-C5	110.4
C4-C5-C6	110.5
C5-C6-O7	122.4
C5-C6-C8	114.8
O7-C6-C8	122.8
C6-C8-C9	112.5
C6-C8-C12	108.9
C9-C8-C12	112.0
C8-C9-C10	118.8
C8-C9-C11	119.5

### C#CN1C[C@H](C=C)[C@]2(C(F)(F)F)CC[C@H](O)[C@H]2C1

bond	length (Å)
C1#C2	1.207
C2-N3	1.348
N3-C4	1.469
C4-C5	1.541
C5-C6	1.502
C6=C7	1.332
C5-C8	1.552
C8-C9	1.532
C9-F10	1.340
C9-F11	1.342
C9-F12	1.343
C8-C13	1.545
C13-C14	1.550
C14-C15	1.548
C15-O16	1.421
C15-C17	1.515
C17-C18	1.510
C18-N3	1.471
C17-C8	1.532
C1-H19	1.060
C4-H20	1.092
C4-H21	1.088
C5-H22	1.091
C6-H23	1.084
C7-H24	1.080
C7-H25	1.083
C13-H26	1.087
C13-H27	1.088
C14-H28	1.087
C14-H29	1.089
C15-H30	1.091
O16-H31	0.958
C17-H32	1.096
C18-H33	1.088
C18-H34	1.094

angle	value (degrees)
C1-C2-N3	179.2
C2-N3-C4	114.1
C2-N3-C18	114.7
C4-N3-C18	116.2
N3-C4-C5	111.8
C4-C5-C6	109.3
C4-C5-C8	110.3
C6-C5-C8	112.8
C5-C6-C7	123.5
C5-C8-C9	108.8
C5-C8-C13	117.6
C5-C8-C17	108.5
C9-C8-C13	106.5
C9-C8-C17	115.0